## Isomers of C8H14N4OS2, computed (isolated molecules, 298.15 K, from a machine-learned potential, ±0.2 kcal/mol)

isomer	ΔH relative to the lowest isomer listed (kcal/mol)
CN(c1nncs1)[C@H]1C[C@@H](CCO)NS1	0.0
CN(c1nncs1)[C@H]1C[C@H](CCO)NS1	1.2